Computed reaction thermochemistry (gas phase, 298.15 K, from a machine-learned potential, ±2 kJ/mol):

| reaction | type | ΔH (kJ/mol) | Gibbs energy of reaction (kJ/mol) |
| --- | --- | --- | --- |
| O=C(CCO)OCS + O ⇌ O=C(O)CCO + OCS | hydrolysis of the C(=O)-O bond | 13 | 6 |
| O=C(CCO)OCS + ClCl ⇌ O=C(OCS)C(Cl)CO + Cl | chlorination of a saturated carbon | -101 | -98 |
| O=C(CCO)OCS ⇌ O=CCC(=O)OCS + [H][H] | loss of hydrogen from the alcohol | 89 | 50 |
| O=C(CCO)OCS ⇌ C=CC(=O)OCS + O | loss of water | 44 | -4 |
| O=C(CCO)OCS + ClCl ⇌ O=C(CC(O)Cl)OCS + Cl | chlorination of a saturated carbon | -140 | -136 |
| O=C(CCO)OCS + C ⇌ CCCO + O=COCS | exchange of groups with methane | 51 | 40 |
| O=C(CCO)OCS + C ⇌ CCC(=O)OCS + CO | exchange of groups with methane | 30 | 19 |
| FC(F)(F)C1=CC1 + C ⇌ CC1=CC1 + FC(F)F | exchange of groups with methane | 5 | -1 |
| FC(F)(F)C1=CC1 + O ⇌ OC1(C(F)(F)F)CC1 | addition of water to the C=C bond | -165 | -112 |
| FC(F)(F)C1=CC1 + Cl ⇌ FC(F)(F)C1CC1Cl | addition of hydrogen chloride to the C=C bond | -176 | -128 |
| FC(F)(F)C1=CC1 + Cl ⇌ FC(F)(F)C1(Cl)CC1 | addition of hydrogen chloride to the C=C bond | -170 | -120 |
| FC(F)(F)C1=CC1 + O ⇌ OC1CC1C(F)(F)F | addition of water to the C=C bond | -161 | -110 |
| FC(F)(F)C1=CC1 + [H][H] ⇌ FC(F)(F)C1CC1 | hydrogenation of the C=C bond | -251 | -210 |
| FC(F)(F)C1=CC1 + BrBr ⇌ FC(F)(F)C1(Br)CC1Br | addition of bromine to the C=C bond | -202 | -150 |
| FC(F)(F)C1=CC1 + Br ⇌ FC(F)(F)C1CC1Br | addition of hydrogen bromide to the C=C bond | -183 | -134 |